## Geometry of C[S@](=O)CCCC(N)=O, C5H11NO2S (computed, isolated molecules, Å, at the energy minimum)

20
C5H11NO2S
C -1.39 1.36 2.24
S -0.33 -0.01 1.77
O 1.03 0.58 1.58
C -1.06 -0.27 0.14
C -0.46 -1.47 -0.59
C 1.03 -1.33 -0.94
C 1.24 -0.12 -1.84
N 1.80 0.95 -1.23
O 0.91 -0.14 -3.01
H -1.31 2.14 1.49
H -2.42 1.01 2.33
H -1.03 1.71 3.20
H -2.12 -0.43 0.31
H -0.92 0.66 -0.42
H -1.02 -1.61 -1.51
H -0.60 -2.37 0.02
H 1.34 -2.20 -1.50
H 1.63 -1.25 -0.04
H 1.86 1.80 -1.77
H 1.82 1.00 -0.22

Rotational constants (GHz): 2.541, 0.842, 0.759